Distorted molecules: computed forces (eV/Å, ±0.009) and positions (Å); atoms in the order of the SMILES, hydrogens last

**O=[N+]([O-])[C@@H]1OCOO1**

Energy above the relaxed shape: 0.283 eV

atom Fx Fy Fz x y z
O1 0.988 -2.622 0.544 -0.733 2.701 0.010
N2 -0.977 3.621 0.041 -0.255 1.576 0.386
O3 0.012 -0.236 -0.232 0.335 1.390 1.429
C4 0.102 -1.054 -0.172 -0.464 0.433 -0.536
O5 -1.748 0.333 0.614 -0.797 -0.684 0.179
C6 -0.451 -0.666 -2.576 0.348 -1.440 0.346
O7 0.870 -0.545 -0.238 0.944 -1.245 -0.924
O8 -0.104 -0.189 0.217 0.793 0.186 -1.122
H9 -0.009 0.324 -0.051 -1.250 0.673 -1.238
H10 -0.038 0.295 0.054 0.112 -2.504 0.418
H11 1.357 0.738 1.798 0.945 -1.067 1.096

Bond to hydrogen, length, relaxed length, force on H away from its neighbour:
C4–H9 1.081 1.085 0.112
C6–H10 1.092 1.085 -0.276
C6–H11 1.029 1.089 2.366

**O=C(O)CNC(=O)Cc1ccc(F)cc1**

Energy above the relaxed shape: 1.766 eV

atom Fx Fy Fz x y z
O1 0.586 0.057 0.622 -2.339 -2.943 -2.608
C2 -0.141 1.063 -1.564 -1.311 -2.876 -1.971
O3 1.383 -0.265 0.419 -0.939 -3.738 -1.060
C4 0.644 -1.363 1.074 -0.266 -1.731 -2.228
N5 -0.810 2.121 -1.582 -0.004 -1.015 -0.954
C6 2.848 -7.753 0.334 0.845 -1.382 -0.046
O7 -1.955 5.010 -0.137 1.344 -2.666 -0.094
C8 2.698 1.922 -0.770 1.194 -0.595 1.150
C9 -4.135 0.268 2.643 0.622 0.779 1.093
C10 2.824 3.029 -2.228 -0.714 0.981 1.712
C11 -0.355 -7.155 1.471 -1.287 2.355 1.667
C12 1.970 3.975 -1.400 -0.625 3.264 1.029
F13 0.649 -0.604 -0.386 -1.191 4.516 1.011
C14 -1.009 3.218 -0.428 0.668 3.092 0.491
C15 0.579 -1.249 -0.096 1.255 1.884 0.540
H16 -1.085 0.002 0.314 0.041 -3.555 -0.831
H17 -0.662 0.520 -0.243 -0.583 -1.043 -2.974
H18 -0.569 0.278 0.685 0.674 -2.190 -2.623
H19 0.038 -0.835 -0.188 -0.322 -0.038 -0.878
H20 -1.837 -0.904 -0.230 2.347 -0.416 1.186
H21 -0.294 -0.232 0.551 0.941 -1.168 2.014
H22 -0.450 -0.418 0.406 -1.225 0.153 2.134
H23 -1.077 0.778 0.491 -2.257 2.410 2.056
H24 -0.493 -1.338 0.491 1.153 4.015 0.059
H25 0.652 -0.121 -0.246 2.233 1.771 0.135

Bond to hydrogen, length, relaxed length, force on H away from its neighbour:
O3–H16 1.023 0.981 -0.969
C4–H17 1.063 1.084 0.704
C4–H18 1.118 1.092 -0.834
N5–H19 1.030 1.005 -0.817
C8–H20 1.167 1.091 -1.960
C8–H21 1.067 1.090 0.640
C10–H22 1.061 1.083 0.705
C11–H23 1.047 1.081 1.222
C14–H24 1.129 1.080 -1.494
C15–H25 1.065 1.082 0.705

**C=C[C@@H](O/C=C\c1ccc(Cl)cc1)C(F)F**

Energy above the relaxed shape: 4.940 eV

atom Fx Fy Fz x y z
C1 -0.742 0.845 -7.809 -2.773 0.857 -3.221
C2 -1.093 3.769 2.720 -2.556 0.708 -1.992
C3 1.042 -7.101 2.735 -2.058 -0.380 -1.331
O4 3.209 1.436 1.273 -0.913 -0.247 -0.570
C5 -6.898 0.567 -3.971 0.331 0.033 -1.243
C6 8.183 0.761 -0.517 1.391 0.378 -0.646
C7 -10.895 -2.469 -2.231 1.981 0.177 0.691
C8 1.565 1.813 -5.065 1.078 -0.361 1.735
C9 -7.722 -3.609 4.430 1.652 -0.411 2.899
C10 3.720 2.161 0.877 2.882 -0.106 3.226
Cl11 0.512 -0.496 2.237 3.392 -0.076 4.809
C12 2.729 -0.047 -4.788 3.666 0.499 2.326
C13 9.517 2.261 5.403 3.136 0.556 0.911
C14 0.716 -1.423 -1.323 -3.106 -0.974 -0.231
F15 -1.239 3.314 -1.375 -2.599 -2.248 0.340
F16 1.194 0.276 1.490 -4.241 -1.290 -0.976
H17 -0.092 -0.097 0.631 -2.497 0.090 -3.963
H18 0.446 -1.085 1.977 -3.163 1.743 -3.848
H19 -0.083 0.570 0.642 -2.827 1.531 -1.367
H20 -1.310 0.495 -0.643 -1.750 -1.275 -1.918
H21 0.584 -0.904 2.302 0.137 0.312 -2.372
H22 -3.183 -0.677 1.859 2.370 0.666 -1.420
H23 -0.012 -0.204 0.465 0.065 -0.575 1.436
H24 2.518 0.801 -0.672 0.817 -0.801 3.653
H25 -2.454 -0.130 0.681 4.815 0.691 2.367
H26 -0.320 0.286 -0.645 3.893 0.886 0.226
H27 0.107 -1.112 -0.688 -3.330 -0.243 0.593

Bond to hydrogen, length, relaxed length, force on H away from its neighbour:
C1–H17 1.102 1.082 -0.380
C1–H18 1.153 1.079 -2.059
C2–H19 1.068 1.084 0.836
C3–H20 1.114 1.095 -0.421
C5–H21 1.179 1.083 -2.514
C6–H22 1.281 1.082 -3.709
C8–H23 1.078 1.078 -0.077
C9–H24 1.191 1.080 -2.454
C12–H25 1.166 1.079 -2.416
C13–H26 1.073 1.082 0.274
C14–H27 1.124 1.090 -1.249

**CC(C)(C)/C=C\OCS(C)(=O)=O**

Energy above the relaxed shape: 1.775 eV

atom Fx Fy Fz x y z
C1 1.521 -3.569 -0.573 0.856 1.766 -0.229
C2 -3.116 -0.635 -0.533 1.760 0.710 0.469
C3 2.635 2.959 4.471 2.663 1.400 1.344
C4 2.575 2.472 -0.412 2.503 -0.148 -0.524
C5 0.282 -1.075 2.638 0.848 -0.168 1.284
C6 1.503 2.102 -2.198 -0.117 -1.029 0.952
O7 -1.546 -1.603 -1.357 -0.457 -1.099 -0.373
C8 1.598 2.139 5.454 -1.572 -2.029 -0.699
S9 -1.019 -4.715 -1.432 -3.113 -1.180 -0.325
C10 -0.275 2.894 0.139 -3.077 0.179 -1.354
O11 0.303 1.238 1.498 -3.146 -0.821 1.032
O12 0.494 1.374 -0.136 -4.086 -2.181 -0.752
H13 -1.757 1.642 2.355 0.253 2.329 0.349
H14 -1.311 -0.787 -0.947 0.284 1.219 -0.913
H15 1.980 2.129 -1.589 1.428 2.350 -0.828
H16 -0.096 -0.308 -0.159 3.294 2.129 0.813
H17 0.588 -1.837 -2.002 2.172 2.114 2.195
H18 -1.110 0.428 -0.966 3.402 0.771 1.953
H19 -1.003 -1.494 0.837 3.186 0.583 -1.133
H20 0.269 -0.049 0.141 3.131 -0.859 -0.005
H21 -1.266 -0.729 -1.161 1.898 -0.683 -1.177
H22 -0.175 0.360 -1.015 1.065 -0.241 2.383
H23 -1.155 -1.279 1.690 -0.728 -1.534 1.597
H24 -0.427 0.764 -0.139 -1.489 -2.949 -0.075
H25 0.210 -0.721 -4.227 -1.492 -2.309 -1.645
H26 -0.560 -0.448 -0.253 -2.230 0.815 -1.005
H27 -0.090 -0.482 0.058 -2.959 -0.012 -2.414
H28 0.943 -0.765 -0.184 -4.025 0.766 -1.171

Bond to hydrogen, length, relaxed length, force on H away from its neighbour:
C1–H13 1.007 1.090 3.321
C1–H14 1.046 1.089 1.748
C1–H15 1.013 1.091 3.284
C3–H16 1.101 1.091 -0.182
C3–H17 1.215 1.091 -2.720
C3–H18 1.146 1.091 -1.464
C4–H19 1.171 1.091 -1.953
C4–H20 1.081 1.089 0.256
C4–H21 1.039 1.089 1.843
C5–H22 1.123 1.084 -1.051
C6–H23 1.022 1.081 2.389
C8–H24 1.115 1.092 -0.740
C8–H25 0.990 1.087 4.261
C10–H26 1.115 1.086 -0.760
C10–H27 1.084 1.086 0.018
C10–H28 1.130 1.087 -1.218

**C=C/C=C/S[C@@H](C=C)C(=O)OC**

Energy above the relaxed shape: 5.299 eV

atom Fx Fy Fz x y z
C1 0.373 -2.206 -2.598 -1.087 2.632 4.032
C2 0.837 8.240 3.840 -0.368 1.965 2.933
C3 -2.521 -8.359 -5.732 -0.802 0.882 2.367
C4 -3.142 2.072 5.872 -0.247 0.281 1.143
S5 -0.615 -1.370 -2.050 -0.721 -1.261 0.771
C6 3.408 2.201 4.436 -0.470 -1.103 -1.123
C7 9.264 6.584 9.293 -1.187 -0.067 -1.752
C8 -14.783 -3.611 -11.425 -1.987 -0.083 -2.604
C9 -1.357 3.531 -2.033 1.057 -1.026 -1.210
O10 -0.114 -2.409 0.797 1.601 0.088 -1.296
O11 3.177 1.217 0.214 1.578 -2.192 -1.526
C12 -1.327 -1.894 -0.306 3.078 -1.971 -1.777
H13 -0.500 -0.688 0.103 -0.736 3.626 4.342
H14 2.383 1.212 -0.394 -2.101 2.136 4.369
H15 -1.437 -1.394 1.714 0.451 2.584 2.337
H16 1.417 1.626 0.265 -1.713 0.230 2.668
H17 2.982 1.315 -1.801 0.596 0.721 0.830
H18 -1.803 -5.592 -2.137 -0.677 -1.951 -1.528
H19 0.264 -2.288 0.497 -0.950 1.066 -1.524
H20 1.558 2.928 0.323 -2.497 -1.218 -2.895
H21 2.562 -1.500 0.636 -2.780 0.736 -2.956
H22 -0.858 0.551 -1.168 3.356 -1.285 -2.536
H23 -0.066 0.169 1.791 3.645 -1.613 -0.970
H24 0.301 -0.333 -0.139 3.372 -2.970 -2.031

Bond to hydrogen, length, relaxed length, force on H away from its neighbour:
C1–H13 1.099 1.080 -0.753
C1–H14 1.178 1.082 -2.674
C2–H15 1.187 1.084 -2.579
C3–H16 1.160 1.085 -1.958
C4–H17 1.001 1.083 3.652
C6–H18 0.962 1.089 6.215
C7–H19 1.180 1.081 -2.048
C8–H20 1.278 1.082 -3.296
C8–H21 1.193 1.080 -2.920
C12–H22 1.060 1.085 0.968
C12–H23 1.049 1.087 1.400
C12–H24 1.072 1.084 0.426

**COC(=O)/C=C(\C)c1ccc([N+](=O)[O-])cc1**

Energy above the relaxed shape: 5.817 eV

atom Fx Fy Fz x y z
C1 -6.778 1.307 2.972 2.310 -4.110 -2.381
O2 1.479 1.275 1.805 1.689 -2.726 -2.180
C3 0.882 1.412 -7.088 1.115 -2.557 -0.779
O4 -1.586 -4.045 5.384 0.898 -3.619 -0.411
C5 2.936 -1.087 -4.022 0.619 -1.181 -0.566
C6 1.363 0.126 3.218 -0.289 -0.818 0.281
C7 -5.305 1.476 -1.912 -0.631 -1.686 1.463
C8 -1.979 0.093 3.454 -0.397 0.616 0.374
C9 -0.017 2.929 5.206 -0.625 1.264 1.598
C10 0.239 -3.605 -3.379 -0.860 2.738 1.818
C11 2.786 -8.367 2.716 -1.067 3.594 0.625
N12 -4.587 3.990 0.668 -1.123 4.897 0.835
O13 0.908 1.999 0.478 -1.318 5.485 -0.234
O14 1.709 0.128 -2.093 -1.488 5.292 1.997
C15 1.874 -3.486 -2.436 -0.935 2.918 -0.567
C16 -1.731 4.596 -5.028 -0.536 1.400 -0.662
H17 1.353 -0.230 1.382 2.933 -4.422 -1.617
H18 2.264 0.175 -4.418 2.675 -3.964 -3.276
H19 1.717 0.273 -0.230 1.363 -4.749 -2.388
H20 -0.411 -0.833 1.197 1.016 -0.494 -1.370
H21 -0.185 -0.050 0.533 -0.640 -2.716 1.118
H22 2.645 -1.832 -0.388 -1.766 -1.239 1.736
H23 1.439 0.297 1.452 -0.083 -1.514 2.322
H24 -0.266 0.981 -3.068 -0.519 0.730 2.687
H25 -0.113 0.323 0.336 -0.893 3.089 2.822
H26 -0.450 0.441 1.211 -0.898 3.311 -1.603
H27 -0.185 1.714 2.050 -0.488 0.881 -1.722

Bond to hydrogen, length, relaxed length, force on H away from its neighbour:
C1–H17 1.034 1.087 1.906
C1–H18 0.978 1.083 4.916
C1–H19 1.142 1.088 -1.575
C5–H20 1.130 1.081 -1.503
C7–H21 1.086 1.083 -0.120
C7–H22 1.250 1.088 -3.141
C7–H23 1.033 1.092 2.020
C9–H24 1.218 1.081 -3.198
C10–H25 1.064 1.079 0.427
C15–H26 1.109 1.078 -0.990
C16–H27 1.181 1.080 -2.600